Distorted molecules: computed positions (Å) and forces (eV/Å, ±0.009); atoms in the order of the SMILES, hydrogens last

## N#Cc1ccc(OC(F)(F)F)[nH]1

Energy above the relaxed shape: 0.31 eV

15
positions, forces
N -1.68 3.26 -2.14 -0.03 0.04 -0.02
C -1.05 2.40 -1.69 0.04 -0.05 0.03
C -0.29 1.35 -1.12 -0.03 0.03 -0.01
C 1.08 1.18 -1.04 0.03 0.02 -0.01
C 1.32 -0.06 -0.40 0.01 0.00 -0.01
C 0.08 -0.58 -0.11 -0.03 -0.10 -0.01
O -0.28 -1.77 0.46 0.14 0.53 -0.53
C -0.15 -1.85 1.81 1.67 4.30 -1.43
F 1.12 -1.73 2.19 0.60 0.41 0.01
F -0.84 -0.89 2.43 -0.10 0.69 0.08
F -0.57 -2.93 2.16 -2.28 -5.87 1.91
N -0.89 0.26 -0.54 0.00 0.01 -0.01
H 1.81 1.87 -1.42 -0.01 -0.01 0.00
H 2.26 -0.51 -0.17 -0.02 0.01 0.00
H -1.88 0.11 -0.45 0.01 0.00 0.00

Bond to hydrogen, length, relaxed length, force on H away from its neighbour:
C4–H13 1.07 1.07 -0.01
C5–H14 1.07 1.07 -0.02
N12–H15 1.01 1.01 -0.01

## N#CCc1cc[nH]c(=O)c1

Energy above the relaxed shape: 0.51 eV

16
positions, forces
N -2.68 1.22 2.44 0.04 0.00 -0.01
C -1.57 1.10 2.14 -0.05 0.01 0.02
C -0.17 0.95 1.76 -0.05 -0.03 -0.01
C 0.04 0.24 0.44 -0.02 -0.14 -0.28
C 1.39 0.05 0.02 0.06 0.00 0.01
C 1.62 -0.58 -1.15 -0.30 0.02 0.06
N 0.58 -1.02 -1.92 -0.90 -0.42 -0.72
C -0.84 -0.91 -1.65 7.61 4.12 7.24
O -1.63 -1.30 -2.34 -6.15 -3.14 -5.51
C -0.99 -0.20 -0.33 -0.56 -0.53 -0.92
H 0.35 0.40 2.55 0.00 -0.01 0.01
H 0.29 1.94 1.71 0.01 0.02 -0.01
H 2.22 0.39 0.62 0.01 0.01 0.01
H 2.61 -0.77 -1.54 0.02 -0.01 -0.01
H 0.75 -1.49 -2.79 0.30 0.00 -0.02
H -2.03 -0.06 -0.03 -0.03 0.09 0.16

Bond to hydrogen, length, relaxed length, force on H away from its neighbour:
C3–H11 1.09 1.09 0.01
C3–H12 1.09 1.09 0.02
C5–H13 1.08 1.08 0.02
C6–H14 1.08 1.08 0.02
N7–H15 1.00 1.00 0.07
C10–H16 1.09 1.09 0.08